Bonds broken and formed, computed (gas phase, 298.15 K, bond dissociation enthalpies in kcal/mol, machine-learned potential, ±0.5 kcal/mol):

CC(C)(C)N1C=CC=CC1 + ClCl (chlorine) → CC(C)(Cl)N1C=CC=CC1 + CCl (chloromethane): ΔH -26.1 kcal/mol
  broken: C-C in CC(C)(C)N1C=CC=CC1 78.9, Cl-Cl in ClCl (chlorine) 57.8
  formed: C-Cl in CC(C)(Cl)N1C=CC=CC1 79.2, C-Cl in CCl (chloromethane) 83.6